Calculated positions (Å), relaxed molecules. Atoms in the order of the SMILES, hydrogens last

{"atoms": ["C", "N", "C", "C", "C", "O", "O", "C", "C", "B", "O", "O", "H", "H", "H", "H", "H", "H", "H", "H", "H", "H", "H", "H"],
 "positions": [[-0.825, 1.58, -1.857], [-0.084, 0.894, -0.797], [1.127, 0.284, -1.347], [-0.935, -0.065, -0.076], [-1.139, -1.363, -0.864], [-1.723, -1.495, -1.901], [-0.51, -2.386, -0.248], [0.18, -1.943, 0.937], [-0.387, -0.556, 1.267], [0.599, 0.398, 2.067], [1.061, -0.066, 3.263], [0.972, 1.613, 1.609], [-0.18, 2.342, -2.292], [-1.153, 0.895, -2.644], [-1.697, 2.067, -1.427], [1.733, 1.066, -1.8], [1.713, -0.172, -0.551], [0.907, -0.471, -2.11], [-1.904, 0.415, 0.046], [-0.004, -2.672, 1.718], [1.246, -1.934, 0.711], [-1.253, -0.722, 1.913], [1.653, 0.565, 3.681], [0.606, 1.723, 0.705]]}

Bonds of each atom but hydrogen, with their lengths:
C1: N2 1.464, H13 1.089, H14 1.094, H15 1.087
N2: C1 1.464, C3 1.463, C4 1.471
C3: N2 1.463, H16 1.088, H17 1.089, H18 1.096
C4: N2 1.471, C5 1.532, C9 1.531, H19 1.088
C5: C4 1.532, O6 1.197, O7 1.350
O6: C5 1.197
O7: C5 1.350, C8 1.441
C8: O7 1.441, C9 1.534, H20 1.084, H21 1.090
C9: C4 1.531, C8 1.534, B10 1.588, H22 1.093
B10: C9 1.588, O11 1.364, O12 1.351
O11: B10 1.364, H23 0.961
O12: B10 1.351, H24 0.981

Double bond: C5=O6

SMILES: CN(C)[C@H]1C(=O)OC[C@H]1B(O)O

---

{"atoms": ["C", "O", "C", "C", "C", "O", "N", "C", "O", "C", "P", "C", "C", "H", "H", "H", "H", "H", "H", "H", "H", "H", "H", "H", "H", "H", "H"],
 "positions": [[-2.474, -0.826, -1.683], [-1.178, -0.328, -1.433], [-0.198, -1.333, -1.553], [1.107, -0.749, -1.059], [1.453, 0.497, -1.865], [1.477, 0.605, -3.064], [1.77, 1.494, -0.964], [1.728, 1.107, 0.365], [2.077, 1.805, 1.286], [1.163, -0.295, 0.416], [-0.43, -0.408, 1.411], [-1.125, 1.286, 1.281], [0.312, -0.275, 3.086], [-2.734, -1.604, -0.962], [-3.165, 0.006, -1.579], [-2.549, -1.231, -2.695], [-0.472, -2.204, -0.949], [-0.091, -1.64, -2.598], [1.896, -1.475, -1.259], [2.086, 2.407, -1.248], [1.858, -0.912, 0.987], [-0.421, 2.045, 1.619], [-2.012, 1.324, 1.91], [-1.421, 1.482, 0.253], [-0.497, -0.189, 3.811], [0.871, -1.182, 3.315], [0.969, 0.59, 3.173]]}

Bonds of each atom but hydrogen, with their lengths:
C1: O2 1.411, H14 1.092, H15 1.087, H16 1.093
O2: C1 1.411, C3 1.409
C3: O2 1.409, C4 1.513, H17 1.095, H18 1.094
C4: C3 1.513, C5 1.524, C10 1.544, H19 1.091
C5: C4 1.524, O6 1.204, N7 1.381
O6: C5 1.204
N7: C5 1.381, C8 1.385, H20 1.007
C8: N7 1.385, O9 1.207, C10 1.512
O9: C8 1.207
C10: C4 1.544, C8 1.512, P11 1.882, H21 1.091
P11: C10 1.882, C12 1.836, C13 1.837
C12: P11 1.836, H22 1.089, H23 1.088, H24 1.088
C13: P11 1.837, H25 1.090, H26 1.090, H27 1.090

Double bonds: C5=O6, C8=O9

SMILES: COC[C@H]1C(=O)NC(=O)[C@H]1P(C)C

---

{"atoms": ["F", "C", "C", "C", "C", "C", "C", "C", "S", "C", "H", "H", "H", "H", "H", "H", "H"],
 "positions": [[3.315, -1.902, -0.008], [2.058, -1.788, -0.578], [0.901, -1.819, 0.377], [0.479, -0.589, 0.02], [-0.655, 0.246, 0.322], [-0.891, 1.514, -0.151], [-2.098, 2.072, 0.34], [-2.759, 1.218, 1.178], [-1.923, -0.262, 1.373], [1.641, -0.335, -0.925], [2.019, -2.492, -1.408], [0.527, -2.579, 1.048], [-0.213, 2.017, -0.824], [-2.46, 3.056, 0.086], [-3.692, 1.383, 1.69], [1.389, -0.14, -1.967], [2.364, 0.397, -0.571]]}

Bonds of each atom but hydrogen, with their lengths:
F1: C2 1.385
C2: F1 1.385, C3 1.501, C10 1.551, H11 1.089
C3: C2 1.501, C4 1.348, H12 1.081
C4: C3 1.348, C5 1.440, C10 1.519
C5: C4 1.440, C6 1.374, S9 1.724
C6: C5 1.374, C7 1.417, H13 1.080
C7: C6 1.417, C8 1.367, H14 1.079
C8: C7 1.367, S9 1.711, H15 1.077
S9: C5 1.724, C8 1.711
C10: C2 1.551, C4 1.519, H16 1.090, H17 1.088

Double bond: C3=C4
Aromatic bonds: C5:C6, C5:S9, C6:C7, C7:C8, C8:S9

SMILES: F[C@H]1C=C(c2cccs2)C1

---

{"atoms": ["O", "C", "C", "B", "O", "O", "C", "C", "O", "C", "C", "C", "C", "C", "C", "H", "H", "H", "H", "H", "H", "H", "H", "H", "H", "H", "H", "H"],
 "positions": [[-2.534, -0.273, -1.557], [-1.853, -0.886, -0.751], [-1.719, -2.381, -0.806], [-1.672, -2.971, -2.278], [-1.091, -4.19, -2.451], [-2.21, -2.321, -3.338], [-1.1, -0.116, 0.311], [0.161, 0.476, -0.313], [0.899, -0.637, -0.806], [0.943, 1.294, 0.681], [0.82, 2.681, 0.694], [1.509, 3.443, 1.632], [2.334, 2.82, 2.561], [2.467, 1.435, 2.549], [1.774, 0.675, 1.615], [-0.873, -2.719, -0.212], [-2.62, -2.786, -0.329], [-1.136, -4.469, -3.369], [-2.564, -1.467, -3.046], [-0.816, -0.756, 1.146], [-1.731, 0.696, 0.668], [-0.147, 1.12, -1.142], [1.705, -0.309, -1.211], [0.183, 3.167, -0.036], [1.408, 4.519, 1.632], [2.872, 3.41, 3.29], [3.11, 0.948, 3.269], [1.879, -0.402, 1.598]]}

Bonds of each atom but hydrogen, with their lengths:
O1: C2 1.220
C2: O1 1.220, C3 1.502, C7 1.513
C3: C2 1.502, B4 1.587, H16 1.088, H17 1.097
B4: C3 1.587, O5 1.361, O6 1.355
O5: B4 1.361, H18 0.961
O6: B4 1.355, H19 0.969
C7: C2 1.513, C8 1.526, H20 1.090, H21 1.089
C8: C7 1.526, O9 1.424, C10 1.506, H22 1.094
O9: C8 1.424, H23 0.960
C10: C8 1.506, C11 1.393, C15 1.395
C11: C10 1.393, C12 1.391, H24 1.084
C12: C11 1.391, C13 1.390, H25 1.081
C13: C12 1.390, C14 1.391, H26 1.081
C14: C13 1.391, C15 1.389, H27 1.081
C15: C10 1.395, C14 1.389, H28 1.082

Double bond: O1=C2
Aromatic bonds: C10:C11, C10:C15, C11:C12, C12:C13, C13:C14, C14:C15

C8 [C@H]: H22, O9, C10 anticlockwise seen from C7

SMILES: O=C(CB(O)O)C[C@H](O)c1ccccc1

---

{"atoms": ["C", "N", "C", "C", "N", "C", "F", "H", "H", "H", "H", "H", "H", "H", "H", "H"],
 "positions": [[2.075, -0.548, -0.127], [1.245, 0.58, 0.247], [0.002, 0.586, -0.026], [-0.812, -0.507, -0.692], [-1.275, -1.547, 0.227], [-0.765, 1.811, 0.388], [-1.971, 1.426, 0.973], [1.558, -1.367, -0.63], [2.541, -0.934, 0.779], [2.877, -0.191, -0.77], [-0.24, -0.975, -1.49], [-1.69, -0.057, -1.153], [-0.484, -1.966, 0.7], [-1.848, -1.124, 0.946], [-1.014, 2.424, -0.479], [-0.196, 2.389, 1.109]]}

Bonds of each atom but hydrogen, with their lengths:
C1: N2 1.450, H8 1.091, H9 1.089, H10 1.088
N2: C1 1.450, C3 1.273
C3: N2 1.273, C4 1.517, C6 1.503
C4: C3 1.517, N5 1.463, H11 1.088, H12 1.089
N5: C4 1.463, H13 1.012, H14 1.012
C6: C3 1.503, F7 1.395, H15 1.091, H16 1.085
F7: C6 1.395

Double bond: N2=C3

N2=C3 E: C1 and C6 on opposite sides

SMILES: C/N=C(\CN)CF

---

{"atoms": ["C", "C", "C", "C", "Cl", "C", "C", "O", "O", "H", "H", "H", "H", "H", "H", "H", "H", "H"],
 "positions": [[-0.759, -1.23, -1.952], [0.093, -1.534, -0.974], [1.175, -0.616, -0.503], [1.024, -0.183, 0.953], [1.25, -1.601, 2.038], [-0.321, 0.438, 1.281], [-0.531, 1.749, 0.575], [0.308, 2.377, -0.017], [-1.802, 2.173, 0.7], [-0.702, -0.28, -2.469], [-1.526, -1.922, -2.268], [0.013, -2.494, -0.475], [2.149, -1.096, -0.606], [1.185, 0.291, -1.11], [1.825, 0.506, 1.208], [-0.395, 0.631, 2.352], [-1.137, -0.236, 1.022], [-1.852, 3.025, 0.248]]}

Bonds of each atom but hydrogen, with their lengths:
C1: C2 1.332, H10 1.083, H11 1.080
C2: C1 1.332, C3 1.495, H12 1.085
C3: C2 1.495, C4 1.527, H13 1.091, H14 1.091
C4: C3 1.527, Cl5 1.800, C6 1.517, H15 1.087
Cl5: C4 1.800
C6: C4 1.517, C7 1.504, H16 1.091, H17 1.090
C7: C6 1.504, O8 1.204, O9 1.346
O8: C7 1.204
O9: C7 1.346, H18 0.966

Double bonds: C1=C2, C7=O8

C4 [C@H]: H15, Cl5, C6 anticlockwise seen from C3

SMILES: C=CC[C@H](Cl)CC(=O)O